Calculated conformers (isolated molecules, atoms numbered as in the SMILES, hydrogens last, from a machine-learned potential, ±0.4 kJ/mol)

C[C@H](c1cc2c(c3ccncc13)CCCC2)n1cnnn1

{"conformer": "1", "shape": "C1-C2-C3-C4 -98°; C1-C2-N17-C18 -149°", "relative_energy_kj_per_mol": 0.0}
{"conformer": "2", "shape": "C1-C2-C3-C4 -10°; C1-C2-N17-C18 92°", "relative_energy_kj_per_mol": 0.3}
{"conformer": "3", "shape": "C1-C2-C3-C4 111°; C1-C2-N17-C18 166°", "relative_energy_kj_per_mol": 5.4}

C[C@H](c1cc2c(s1)[C@H](N)CC[C@H]2F)S(=O)(=O)Nc1nc[nH]n1

{"conformer": "1", "shape": "C1-C2-C3-C4 -14°; C6-C8-N9-H29 168°; C1-C2-S14-O15 173°; C2-S14-N17-C18 51°; S14-N17-C18-N19 -123°", "relative_energy_kj_per_mol": 0.0}
{"conformer": "2", "shape": "C1-C2-C3-C4 137°; C6-C8-N9-H29 52°; C1-C2-S14-O15 63°; C2-S14-N17-C18 55°; S14-N17-C18-N19 -170°", "relative_energy_kj_per_mol": 3.5}
{"conformer": "3", "shape": "C1-C2-C3-C4 -53°; C6-C8-N9-H29 -65°; C1-C2-S14-O15 62°; C2-S14-N17-C18 54°; S14-N17-C18-N19 6°", "relative_energy_kj_per_mol": 4.4}
{"conformer": "4", "shape": "C1-C2-C3-C4 -51°; C6-C8-N9-H29 176°; C1-C2-S14-O15 63°; C2-S14-N17-C18 57°; S14-N17-C18-N19 0°", "relative_energy_kj_per_mol": 4.4}
{"conformer": "5", "shape": "C1-C2-C3-C4 -53°; C6-C8-N9-H29 -58°; C1-C2-S14-O15 -74°; C2-S14-N17-C18 -76°; S14-N17-C18-N19 162°", "relative_energy_kj_per_mol": 5.8}

C[C@H](c1cc2c(s1)[C@@H](N)CC[C@@H]2F)S(=O)(=O)Nc1nc[nH]n1

{"conformer": "1", "shape": "C1-C2-C3-C4 125°; C6-C8-N9-H29 -175°; C1-C2-S14-O15 53°; C2-S14-N17-C18 46°; S14-N17-C18-N19 -153°", "relative_energy_kj_per_mol": 0.0}
{"conformer": "2", "shape": "C1-C2-C3-C4 -52°; C6-C8-N9-H29 -177°; C1-C2-S14-O15 -61°; C2-S14-N17-C18 -67°; S14-N17-C18-N19 160°", "relative_energy_kj_per_mol": 1.8}
{"conformer": "3", "shape": "C1-C2-C3-C4 122°; C6-C8-N9-H29 51°; C1-C2-S14-O15 -80°; C2-S14-N17-C18 44°; S14-N17-C18-N19 -151°", "relative_energy_kj_per_mol": 3.6}
{"conformer": "4", "shape": "C1-C2-C3-C4 166°; C6-C8-N9-H29 53°; C1-C2-S14-O15 -168°; C2-S14-N17-C18 79°; S14-N17-C18-N19 -166°", "relative_energy_kj_per_mol": 5.4}
{"conformer": "5", "shape": "C1-C2-C3-C4 -53°; C6-C8-N9-H29 179°; C1-C2-S14-O15 -55°; C2-S14-N17-C18 -55°; S14-N17-C18-N19 141°", "relative_energy_kj_per_mol": 8.2}

C[C@H](c1cc2ccccc2cn1)C1CC[C@H]2CCC[C@@H]2CC1

{"conformer": "1", "shape": "C1-C2-C3-C4 -14°; C1-C2-C13-C14 -65°", "relative_energy_kj_per_mol": 0.0}
{"conformer": "2", "shape": "C1-C2-C3-C4 139°; C1-C2-C13-C14 -166°", "relative_energy_kj_per_mol": 2.1}
{"conformer": "3", "shape": "C1-C2-C3-C4 141°; C1-C2-C13-C14 70°", "relative_energy_kj_per_mol": 2.7}
{"conformer": "4", "shape": "C1-C2-C3-C4 -69°; C1-C2-C13-C14 -54°", "relative_energy_kj_per_mol": 5.1}
{"conformer": "5", "shape": "C1-C2-C3-C4 -58°; C1-C2-C13-C14 172°", "relative_energy_kj_per_mol": 5.4}

C[C@H](c1cc2ccccc2cn1)C1CC[C@@H]2CCC[C@H]2CC1

{"conformer": "1", "shape": "C1-C2-C3-C4 115°; C1-C2-C13-C14 -51°", "relative_energy_kj_per_mol": 0.0}
{"conformer": "2", "shape": "C1-C2-C3-C4 -15°; C1-C2-C13-C14 59°", "relative_energy_kj_per_mol": 0.7}
{"conformer": "3", "shape": "C1-C2-C3-C4 115°; C1-C2-C13-C14 -66°", "relative_energy_kj_per_mol": 2.2}
{"conformer": "4", "shape": "C1-C2-C3-C4 114°; C1-C2-C13-C14 -53°", "relative_energy_kj_per_mol": 2.7}
{"conformer": "5", "shape": "C1-C2-C3-C4 150°; C1-C2-C13-C14 -66°", "relative_energy_kj_per_mol": 3.9}

C[C@H](c1cc2ccccc2cn1)[C@H]1CC[C@@H]2CCC[C@@H]2CC1

{"conformer": "1", "shape": "C1-C2-C3-C4 -14°; C1-C2-C13-C14 -67°", "relative_energy_kj_per_mol": 0.0}
{"conformer": "2", "shape": "C1-C2-C3-C4 135°; C1-C2-C13-C14 65°", "relative_energy_kj_per_mol": 2.0}
{"conformer": "3", "shape": "C1-C2-C3-C4 141°; C1-C2-C13-C14 70°", "relative_energy_kj_per_mol": 2.1}
{"conformer": "4", "shape": "C1-C2-C3-C4 136°; C1-C2-C13-C14 -76°", "relative_energy_kj_per_mol": 4.1}
{"conformer": "5", "shape": "C1-C2-C3-C4 -25°; C1-C2-C13-C14 78°", "relative_energy_kj_per_mol": 4.5}